# Reaction thermochemistry, calculated (gas phase, 298.15 K, ±0.03 eV)

reaction                                                                        heat of reaction (eV)
CC(=O)C=CCC(C)C + water, O = CC(C)CC=CC(C)(O)O                                  -0.109
CC(=O)C=CCC(C)C + bromine, BrBr = CC(=O)C(Br)C(Br)CC(C)C                        -1.028
CC(=O)C=CCC(C)C + methanol, CO = COC(C)(O)C=CCC(C)C                             -0.283
CC(=O)C=CCC(C)C + hydrogen cyanide, C#N = CC(C)CC=CC(C)(O)C#N                   -0.374
CC(=O)C=CCC(C)C + hydrogen bromide, Br = CC(=O)C(Br)CCC(C)C                     -0.562
CC(=O)C=CCC(C)C + hydrogen bromide, Br = CC(=O)CC(Br)CC(C)C                     -0.683
CC(=O)C=CCC(C)C + chlorine, ClCl = CC(=O)C=CCC(C)CCl + hydrogen chloride, Cl    -1.241
CC(=O)C=CCC(C)C + water, O = CC(=O)CC(O)CC(C)C                                  -0.468
CC(=O)C=CCC(N)=O + hydrogen, [H][H] = CC(O)C=CCC(N)=O                           -0.448
CC(=O)C=CCC(N)=O + water, O = CC(=O)C(O)CCC(N)=O                                -0.479
CC(=O)C=CCC(N)=O + hydroxylamine, NO = CC(C=CCC(N)=O)=NO + water, O             -0.443
CC(=O)C=CCC(N)=O + chlorine, ClCl = NC(=O)CC=CC(=O)CCl + hydrogen chloride, Cl  -1.051
CC(=O)C=CCC(N)=O + water, O = CC(=O)C=CCC(=O)O + ammonia, N                     0.110
CC(=O)C=CCC(N)=O + methylamine, CN = CN=C(C)C=CCC(N)=O + water, O               -0.064
CC(=O)C=CCC(N)=O + hydrogen chloride, Cl = CC(=O)C(Cl)CCC(N)=O                  -0.521
CC(=O)C=CCC(N)=O + water, O = CC(O)(O)C=CCC(N)=O                                -0.108
CC(=O)C=CCO + water, O = CC(O)(O)C=CCO                                          -0.164
CC(=O)C=CCO + water, O = CC(=O)C(O)CCO                                          -0.547
CC(=O)C=CCO + hydrogen chloride, Cl = CC(=O)CC(Cl)CO                            -0.703
CC(=O)C=CCO + hydroxylamine, NO = CC(C=CCO)=NO + water, O                       -0.528
CC(=O)C=CCO + chlorine, ClCl = O=C(C=CCO)CCl + hydrogen chloride, Cl            -1.084
CC(=O)C=CCO + methane, C = CC=CC(C)=O + methanol, CO                            0.175
CC(=O)C=CCO + hydrogen bromide, Br = CC(=O)CC(Br)CO                             -0.787
CC(=O)C=CCO + bromine, BrBr = CC(=O)C(Br)C(Br)CO                                -1.145